Computed conformers (isolated molecules, atoms numbered as in the SMILES, hydrogens last, ±0.1 kcal/mol)

**O=C[C@H](O)Cc1ccncc1**

conformer: shape | ΔE (kcal/mol)
1: O1-C2-C3-O4 -2°; C2-C3-O4-H14 1°; C2-C3-C5-C6 56°; C3-C5-C6-C7 -101°; hydrogen bond O4-H···O1 2.04 Å | 0.00
2: O1-C2-C3-O4 1°; C2-C3-O4-H14 2°; C2-C3-C5-C6 -66°; C3-C5-C6-C7 -72°; hydrogen bond O4-H···O1 2.04 Å | 0.20
3: O1-C2-C3-O4 -1°; C2-C3-O4-H14 4°; C2-C3-C5-C6 -174°; C3-C5-C6-C7 -77°; hydrogen bond O4-H···O1 2.04 Å | 0.39
4: O1-C2-C3-O4 160°; C2-C3-O4-H14 -77°; C2-C3-C5-C6 71°; C3-C5-C6-C7 -89° | 1.79

**O=C[C@H](S)CC(F)F**

1: O1-C2-C3-S4 116°; C2-C3-S4-H11 -63°; C2-C3-C5-C6 -65°; C3-C5-C6-F7 -56° | 0.00
2: O1-C2-C3-S4 116°; C2-C3-S4-H11 72°; C2-C3-C5-C6 -67°; C3-C5-C6-F7 -174° | 1.70
3: O1-C2-C3-S4 130°; C2-C3-S4-H11 -70°; C2-C3-C5-C6 57°; C3-C5-C6-F7 178° | 2.08
4: O1-C2-C3-S4 12°; C2-C3-S4-H11 -21°; C2-C3-C5-C6 -171°; C3-C5-C6-F7 177° | 2.14
5: O1-C2-C3-S4 -7°; C2-C3-S4-H11 3°; C2-C3-C5-C6 65°; C3-C5-C6-F7 -62° | 2.30